Calculated geometry of COc1cc(Cl)[nH]c1N(c1nnsn1)[P@](C)[C@H](C)C=O, C10H13ClN5O2PS (gas phase, Å, at the energy minimum):

33
COc1cc(Cl)[nH]c1N(c1nnsn1)[P@](C)[C@H](C)C=O C10H13ClN5O2PS
C -0.4069 -1.4440 -3.0068
O 0.6189 -0.4579 -3.0638
C 1.3936 -0.3463 -1.9548
C 2.7706 -0.0043 -2.0143
C 3.1985 0.0684 -0.7133
Cl 4.7497 0.4187 -0.0964
N 2.1701 -0.2087 0.1256
C 1.0390 -0.4628 -0.6289
N -0.2027 -0.7053 -0.0227
C -0.4819 -1.9797 0.4051
N -1.6399 -2.1922 1.1187
N -1.7644 -3.4383 1.4427
S -0.4619 -4.2760 0.8754
N 0.2918 -3.0248 0.1781
P -1.4548 0.5101 0.1534
C -0.5784 1.9090 -0.6344
C -1.3263 0.9405 1.9774
C -2.2912 2.0821 2.2844
C 0.0801 1.2508 2.3407
O 0.9058 0.4141 2.6446
H -1.2695 -1.0935 -2.4380
H -0.0261 -2.3632 -2.5604
H -0.7076 -1.6260 -4.0338
H 3.3604 0.1504 -2.8990
H 2.1891 -0.1775 1.1330
H -0.5431 1.7305 -1.7084
H 0.4362 2.0768 -0.2775
H -1.1825 2.8007 -0.4614
H -1.6245 0.0158 2.4728
H -2.3968 2.2203 3.3592
H -1.9394 3.0225 1.8590
H -3.2780 1.8750 1.8722
H 0.3720 2.3150 2.2717

Rotational constants (GHz): 0.305, 0.229, 0.192